Heats of reaction, computed (isolated molecules, 298.15 K, ±2 kJ/mol):

{"reaction": "COC(=O)C(C)(N)O + ClCl → CC(N)(O)C(=O)OCCl + Cl", "type": "chlorination of a saturated carbon", "heat_of_reaction_kj_per_mol": -115.2, "delta_g_kj_per_mol": -112.9}
{"reaction": "COC(=O)C(C)(N)O → C=C(N)C(=O)OC + O", "type": "loss of water", "heat_of_reaction_kj_per_mol": 45.4, "delta_g_kj_per_mol": -1.7}
{"reaction": "COC(=O)C(C)(N)O + ClCl → COC(=O)C(N)(O)CCl + Cl", "type": "chlorination of a saturated carbon", "heat_of_reaction_kj_per_mol": -111.0, "delta_g_kj_per_mol": -108.9}
{"reaction": "COC(=O)C(C)(N)O + O → CC(N)(O)C(=O)O + CO", "type": "hydrolysis of the C(=O)-O bond", "heat_of_reaction_kj_per_mol": 15.5, "delta_g_kj_per_mol": 12.2}
{"reaction": "COC(=O)C1CCCN1 + ClCl → COC(=O)C1(Cl)CCCN1 + Cl", "type": "chlorination of a saturated carbon", "heat_of_reaction_kj_per_mol": -139.5, "delta_g_kj_per_mol": -138.2}
{"reaction": "COC(=O)C1CCCN1 + ClCl → O=C(OCCl)C1CCCN1 + Cl", "type": "chlorination of a saturated carbon", "heat_of_reaction_kj_per_mol": -117.6, "delta_g_kj_per_mol": -115.2}
{"reaction": "COC(=O)C1CCCN1 + O → CO + O=C(O)C1CCCN1", "type": "hydrolysis of the C(=O)-O bond", "heat_of_reaction_kj_per_mol": 14.6, "delta_g_kj_per_mol": 11.5}
{"reaction": "COC(=O)C1CCCN1 + C → CC1CCCN1 + COC=O", "type": "exchange of groups with methane", "heat_of_reaction_kj_per_mol": 37.1, "delta_g_kj_per_mol": 28.2}
{"reaction": "N#CC1CCCC(O)C1 → N#CC1CC=CCC1 + O", "type": "loss of water", "heat_of_reaction_kj_per_mol": 44.5, "delta_g_kj_per_mol": -3.9}
{"reaction": "N#CC1CCCC(O)C1 → N#CC1CCCC(=O)C1 + [H][H]", "type": "loss of hydrogen from the alcohol", "heat_of_reaction_kj_per_mol": 69.5, "delta_g_kj_per_mol": 31.3}
{"reaction": "N#CC1CCCC(O)C1 + ClCl → N#CC1(Cl)CCCC(O)C1 + Cl", "type": "chlorination of a saturated carbon", "heat_of_reaction_kj_per_mol": -111.7, "delta_g_kj_per_mol": -108.7}
{"reaction": "N#CC1CCCC(O)C1 + ClCl → N#CC1CCC(Cl)C(O)C1 + Cl", "type": "chlorination of a saturated carbon", "heat_of_reaction_kj_per_mol": -135.6, "delta_g_kj_per_mol": -132.2}
{"reaction": "NCc1ccc(O)s1 + ClCl → NC(Cl)c1ccc(O)s1 + Cl", "type": "chlorination of a saturated carbon", "heat_of_reaction_kj_per_mol": -138.5, "delta_g_kj_per_mol": -134.8}
{"reaction": "NCc1ccc(O)s1 + ClCl → NCc1cc(Cl)c(O)s1 + Cl", "type": "chlorination of the aromatic ring", "heat_of_reaction_kj_per_mol": -122.2, "delta_g_kj_per_mol": -119.4}
{"reaction": "NCc1ccc(O)s1 + O[N+](=O)[O-] → NCc1sc(O)cc1[N+](=O)[O-] + O", "type": "nitration of the aromatic ring with nitric acid", "heat_of_reaction_kj_per_mol": -126.7, "delta_g_kj_per_mol": -117.7}
{"reaction": "NCc1ccc(O)s1 + C → CN + Cc1ccc(O)s1", "type": "exchange of groups with methane", "heat_of_reaction_kj_per_mol": 17.9, "delta_g_kj_per_mol": 9.8}
{"reaction": "COC1C=COC1 + ClCl → ClCOC1C=COC1 + Cl", "type": "chlorination of a saturated carbon", "heat_of_reaction_kj_per_mol": -136.3, "delta_g_kj_per_mol": -133.2}
{"reaction": "COC1C=COC1 + Br → COC1COC(Br)C1", "type": "addition of hydrogen bromide to the C=C bond", "heat_of_reaction_kj_per_mol": -70.2, "delta_g_kj_per_mol": -24.5}
{"reaction": "COC1C=COC1 + BrBr → COC1COC(Br)C1Br", "type": "addition of bromine to the C=C bond", "heat_of_reaction_kj_per_mol": -111.7, "delta_g_kj_per_mol": -64.0}
{"reaction": "COC1C=COC1 + Cl → COC1COC(Cl)C1", "type": "addition of hydrogen chloride to the C=C bond", "heat_of_reaction_kj_per_mol": -63.2, "delta_g_kj_per_mol": -17.7}
{"reaction": "O=[N+]([O-])c1ccco1 + O[N+](=O)[O-] → O=[N+]([O-])c1ccc([N+](=O)[O-])o1 + O", "type": "nitration of the aromatic ring with nitric acid", "heat_of_reaction_kj_per_mol": -88.0, "delta_g_kj_per_mol": -81.4}
{"reaction": "O=[N+]([O-])c1ccco1 + O[N+](=O)[O-] → O=[N+]([O-])c1coc([N+](=O)[O-])c1 + O", "type": "nitration of the aromatic ring with nitric acid", "heat_of_reaction_kj_per_mol": -97.7, "delta_g_kj_per_mol": -92.9}
{"reaction": "O=[N+]([O-])c1ccco1 + 3 [H][H] → Nc1ccco1 + 2 O", "type": "reduction of the nitro group with hydrogen", "heat_of_reaction_kj_per_mol": -478.1, "delta_g_kj_per_mol": -465.5}
{"reaction": "O=[N+]([O-])c1ccco1 + ClCl → O=[N+]([O-])c1occc1Cl + Cl", "type": "chlorination of the aromatic ring", "heat_of_reaction_kj_per_mol": -95.5, "delta_g_kj_per_mol": -93.8}
{"reaction": "O=CCSSCCO + C → C=O + CCSSCCO", "type": "exchange of groups with methane", "heat_of_reaction_kj_per_mol": 46.5, "delta_g_kj_per_mol": 35.8}
{"reaction": "O=CCSSCCO + [H][H] → OCCSSCCO", "type": "hydrogenation of the C=O bond", "heat_of_reaction_kj_per_mol": -74.3, "delta_g_kj_per_mol": -36.5}
{"reaction": "O=CCSSCCO → C=CSSCC=O + O", "type": "loss of water", "heat_of_reaction_kj_per_mol": 51.3, "delta_g_kj_per_mol": -3.6}
{"reaction": "O=CCSSCCO + CN → CN=CCSSCCO + O", "type": "imine formation with methylamine", "heat_of_reaction_kj_per_mol": -23.7, "delta_g_kj_per_mol": -19.0}
{"reaction": "CC(=O)NC=CCl + O → CC(=O)NCC(O)Cl", "type": "addition of water to the C=C bond", "heat_of_reaction_kj_per_mol": -52.9, "delta_g_kj_per_mol": -2.6}
{"reaction": "CC(=O)NC=CCl + C → CC + O=CNC=CCl", "type": "exchange of groups with methane", "heat_of_reaction_kj_per_mol": 39.0, "delta_g_kj_per_mol": 38.4}
{"reaction": "CC(=O)NC=CCl + BrBr → CC(=O)NC(Br)C(Cl)Br", "type": "addition of bromine to the C=C bond", "heat_of_reaction_kj_per_mol": -87.7, "delta_g_kj_per_mol": -40.1}
{"reaction": "CC(=O)NC=CCl + ClCl → O=C(CCl)NC=CCl + Cl", "type": "chlorination of a saturated carbon", "heat_of_reaction_kj_per_mol": -109.3, "delta_g_kj_per_mol": -105.0}
{"reaction": "CSCCC(C)F + ClCl → CC(F)CCSCCl + Cl", "type": "chlorination of a saturated carbon", "heat_of_reaction_kj_per_mol": -115.5, "delta_g_kj_per_mol": -111.4}
{"reaction": "CSCCC(C)F + OO → CC(F)CCS(C)=O + O", "type": "oxidation of the sulfur atom with hydrogen peroxide", "heat_of_reaction_kj_per_mol": -221.9, "delta_g_kj_per_mol": -215.1}
{"reaction": "CSCCC(C)F + ClCl → CSC(Cl)CC(C)F + Cl", "type": "chlorination of a saturated carbon", "heat_of_reaction_kj_per_mol": -127.0, "delta_g_kj_per_mol": -124.2}
{"reaction": "CSCCC(C)F + C → CCCSC + CCF", "type": "exchange of groups with methane", "heat_of_reaction_kj_per_mol": 31.3, "delta_g_kj_per_mol": 21.2}
{"reaction": "C=CC(O)C=C + C=CC=C → C=CC(O)C1CC=CCC1", "type": "Diels-Alder reaction with 1,3-butadiene", "heat_of_reaction_kj_per_mol": -171.8, "delta_g_kj_per_mol": -110.3}
{"reaction": "C=CC(O)C=C + ClCl → C=CC(O)(Cl)C=C + Cl", "type": "chlorination of a saturated carbon", "heat_of_reaction_kj_per_mol": -138.9, "delta_g_kj_per_mol": -135.2}
{"reaction": "C=CC(O)C=C + [H][H] → C=CC(O)CC", "type": "hydrogenation of the C=C bond", "heat_of_reaction_kj_per_mol": -132.5, "delta_g_kj_per_mol": -96.7}
{"reaction": "C=CC(O)C=C + O → C=CC(O)C(C)O", "type": "addition of water to the C=C bond", "heat_of_reaction_kj_per_mol": -64.3, "delta_g_kj_per_mol": -16.8}
{"reaction": "CP(C)c1ccco1 + O[N+](=O)[O-] → CP(C)c1ccc([N+](=O)[O-])o1 + O", "type": "nitration of the aromatic ring with nitric acid", "heat_of_reaction_kj_per_mol": -108.1, "delta_g_kj_per_mol": -102.2}
{"reaction": "CP(C)c1ccco1 + ClCl → CP(C)c1cc(Cl)co1 + Cl", "type": "chlorination of the aromatic ring", "heat_of_reaction_kj_per_mol": -108.9, "delta_g_kj_per_mol": -106.7}
{"reaction": "CP(C)c1ccco1 + ClCl → CP(CCl)c1ccco1 + Cl", "type": "chlorination of a saturated carbon", "heat_of_reaction_kj_per_mol": -108.6, "delta_g_kj_per_mol": -106.8}
{"reaction": "CP(C)c1ccco1 + O[N+](=O)[O-] → CP(C)c1occc1[N+](=O)[O-] + O", "type": "nitration of the aromatic ring with nitric acid", "heat_of_reaction_kj_per_mol": -113.8, "delta_g_kj_per_mol": -105.9}
{"reaction": "C=CC1CCC(S)CC1 + ClCl → C=CC1(Cl)CCC(S)CC1 + Cl", "type": "chlorination of a saturated carbon", "heat_of_reaction_kj_per_mol": -134.2, "delta_g_kj_per_mol": -129.1}
{"reaction": "C=CC1CCC(S)CC1 + Br → SC1CCC(CCBr)CC1", "type": "addition of hydrogen bromide to the C=C bond", "heat_of_reaction_kj_per_mol": -71.5, "delta_g_kj_per_mol": -24.8}
{"reaction": "C=CC1CCC(S)CC1 + Cl → SC1CCC(CCCl)CC1", "type": "addition of hydrogen chloride to the C=C bond", "heat_of_reaction_kj_per_mol": -62.1, "delta_g_kj_per_mol": -16.2}
{"reaction": "C=CC1CCC(S)CC1 + C → C=C + CC1CCC(S)CC1", "type": "exchange of groups with methane", "heat_of_reaction_kj_per_mol": 19.8, "delta_g_kj_per_mol": 16.9}